**Conformers, calculated (gas phase, atoms numbered as in the SMILES, hydrogens last, ±0.1 kcal/mol)**

CC[C@@H]1CC[C@H](CC(=O)O)C1=O

conformer,shape,ΔE (kcal/mol)
1,C1-C2-C3-C4 -74°; C5-C6-C7-C8 -62°; C6-C7-C8-O9 -2°; C7-C8-O10-H26 179°,0.00
2,C1-C2-C3-C4 -74°; C5-C6-C7-C8 72°; C6-C7-C8-O9 12°; C7-C8-O10-H26 -178°,0.35
3,C1-C2-C3-C4 55°; C5-C6-C7-C8 72°; C6-C7-C8-O9 12°; C7-C8-O10-H26 -179°,0.65
4,C1-C2-C3-C4 -175°; C5-C6-C7-C8 72°; C6-C7-C8-O9 9°; C7-C8-O10-H26 -179°,0.77
5,C1-C2-C3-C4 -166°; C5-C6-C7-C8 -59°; C6-C7-C8-O9 -7°; C7-C8-O10-H26 178°,0.98

CC(=O)c1cccc([C@@H]2CO2)c1

conformer,shape,ΔE (kcal/mol)
1,C1-C2-C4-C5 1°; C7-C8-C9-C10 50°,0.00
2,C1-C2-C4-C5 -177°; C7-C8-C9-C10 -128°,0.03
3,C1-C2-C4-C5 178°; C7-C8-C9-C10 51°,0.32
4,C1-C2-C4-C5 -4°; C7-C8-C9-C10 -136°,0.56

C=C[C@@H](C)C[C@@H](C=C)C(C)=O

conformer,shape,ΔE (kcal/mol)
1,C1-C2-C3-C4 118°; C2-C3-C5-C6 58°; C3-C5-C6-C7 161°; C5-C6-C7-C8 -126°; C5-C6-C9-C10 147°,0.00
2,C1-C2-C3-C4 122°; C2-C3-C5-C6 179°; C3-C5-C6-C7 -179°; C5-C6-C7-C8 -124°; C5-C6-C9-C10 149°,1.24
3,C1-C2-C3-C4 118°; C2-C3-C5-C6 59°; C3-C5-C6-C7 58°; C5-C6-C7-C8 92°; C5-C6-C9-C10 158°,1.43
4,C1-C2-C3-C4 -123°; C2-C3-C5-C6 178°; C3-C5-C6-C7 -179°; C5-C6-C7-C8 -124°; C5-C6-C9-C10 148°,1.75
5,C1-C2-C3-C4 119°; C2-C3-C5-C6 63°; C3-C5-C6-C7 71°; C5-C6-C7-C8 14°; C5-C6-C9-C10 -46°,2.22

O=C[C@@H]1CC[C@@]2(C#C[N+](=O)[O-])CCCCN[C@H]2O1

conformer,shape,ΔE (kcal/mol)
1,O1-C2-C3-C4 -45°; C2 on C3 equatorial; C7 on C6 axial; C12 on C6 equatorial; N16 on C17 axial,0.00
2,O1-C2-C3-C4 125°; C2 on C3 axial; C7 on C6 equatorial; C12 on C6 axial; N16 on C17 equatorial,0.04
3,O1-C2-C3-C4 119°; C2 on C3 equatorial; C7 on C6 axial; C12 on C6 equatorial; N16 on C17 axial,2.77
4,O1-C2-C3-C4 -63°; C2 on C3 equatorial; C7 on C6 axial; C12 on C6 equatorial; N16 on C17 axial,3.05
5,O1-C2-C3-C4 -26°,3.86

C=Cc1cnc(C)c(S(=O)(=O)CC#N)c1N(C)C

conformer,shape,ΔE (kcal/mol)
1,C1-C2-C3-C4 39°; C6-C8-S9-O10 119°; C8-S9-C12-C13 40°; C8-C15-N16-C17 97°,0.00
2,C1-C2-C3-C4 -48°; C6-C8-S9-O10 -20°; C8-S9-C12-C13 37°; C8-C15-N16-C17 -136°,0.94
3,C1-C2-C3-C4 -41°; C6-C8-S9-O10 175°; C8-S9-C12-C13 59°; C8-C15-N16-C17 129°,2.54
4,C1-C2-C3-C4 -40°; C6-C8-S9-O10 -125°; C8-S9-C12-C13 -177°; C8-C15-N16-C17 130°,3.05

C[Si](C)(C)CC(=O)OCO

conformer,shape,ΔE (kcal/mol)
1,C1-Si2-C5-C6 53°; Si2-C5-C6-O7 84°; C5-C6-O8-C9 177°; C6-O8-C9-O10 -67°; O8-C9-O10-H24 74°; hydrogen bond O10-H···O7 2.19 Å,0.00
2,C1-Si2-C5-C6 -57°; Si2-C5-C6-O7 -85°; C5-C6-O8-C9 -176°; C6-O8-C9-O10 67°; O8-C9-O10-H24 -74°; hydrogen bond O10-H···O7 2.18 Å,0.00
3,C1-Si2-C5-C6 179°; Si2-C5-C6-O7 0°; C5-C6-O8-C9 -179°; C6-O8-C9-O10 -68°; O8-C9-O10-H24 73°; hydrogen bond O10-H···O7 2.19 Å,2.62
4,C1-Si2-C5-C6 179°; Si2-C5-C6-O7 85°; C5-C6-O8-C9 177°; C6-O8-C9-O10 -176°; O8-C9-O10-H24 -68°,4.22
5,C1-Si2-C5-C6 -49°; Si2-C5-C6-O7 93°; C5-C6-O8-C9 177°; C6-O8-C9-O10 -173°; O8-C9-O10-H24 -68°,4.30